Geometry and vibrations, calculated (isolated molecules, Å, at the energy minimum)

N[C@H](CCO)C(=O)NCS, C5H12N2O2S:

Harmonic vibrations (cm^-1): 47, 56, 84, 117, 166, 207, 223, 253, 280, 309, 336, 362, 436, 507, 566, 626, 628, 657, 691, 766, 778, 834, 878, 909, 928, 1038, 1063, 1071, 1100, 1124, 1128, 1194, 1227, 1263, 1295, 1315, 1335, 1354, 1375, 1394, 1419, 1447, 1466, 1487, 1515, 1562, 1664, 1716, 2704, 3026, 3029, 3051, 3080, 3100, 3101, 3166, 3509, 3585, 3593, 3725
Zero-point energy: 115.6 kcal/mol
Entropy at 298.15 K (vibrations below 60 cm^-1 counted as 60): 445.3 J/(mol K)
Rotational constants (GHz): 1.988, 0.596, 0.514

22
C5H12N2O2S
H 2.0616 -0.4540 0.7850
C 0.2574 0.7085 0.8585
H 0.4073 -2.2048 0.6855
H -0.5041 0.9389 1.6063
H 0.7024 1.1483 -1.5612
N 1.0383 1.8789 0.4565
O -0.6691 -1.6392 2.3546
C -0.6910 0.0117 -2.7316
H -0.0227 0.1073 -3.5818
H -2.8940 0.5219 -2.1134
C -0.5072 0.1381 -0.3266
C 1.1971 -0.3477 1.4463
H 1.8061 2.0203 1.0987
S -2.1719 0.9887 -3.1387
C 0.5532 -1.7137 1.6511
H 1.2238 -2.3380 2.2396
H -1.3235 -1.3452 1.7077
N -0.0081 0.4324 -1.5411
H -0.9863 -1.0263 -2.6189
H 0.4722 2.7166 0.4834
O -1.4949 -0.5749 -0.1663
H 1.5534 0.0322 2.4062

N[C@H](CCl)C(=O)NCC(=O)O, C5H9ClN2O3:

Harmonic vibrations (cm^-1): 34, 42, 56, 79, 114, 174, 233, 254, 280, 315, 334, 408, 479, 493, 543, 623, 646, 664, 688, 731, 816, 866, 874, 881, 945, 1007, 1060, 1128, 1151, 1171, 1179, 1249, 1278, 1292, 1311, 1330, 1367, 1390, 1430, 1454, 1483, 1554, 1665, 1755, 1829, 3043, 3086, 3101, 3140, 3179, 3505, 3582, 3587, 3774
Zero-point energy: 98.1 kcal/mol
Entropy at 298.15 K (vibrations below 60 cm^-1 counted as 60): 457.1 J/(mol K)
Rotational constants (GHz): 1.850, 0.452, 0.417

20
C5H9ClN2O3
N 0.1224 0.3584 2.3555
Cl -1.6958 2.8630 2.0765
C 0.8340 0.4833 -0.0060
C 0.3232 1.2423 1.2157
O -1.4202 -0.9376 -1.6607
O 1.2609 1.0713 -0.9830
C -0.4232 -1.5310 -1.9687
H -0.8582 2.4763 -0.0881
H 1.0065 -2.6873 -0.8940
C -1.0029 1.8445 0.7808
C 0.8318 -1.6386 -1.1257
H 1.6682 -1.2804 -1.7223
H -1.1092 -2.0984 -3.6091
O -0.2834 -2.2079 -3.1215
H 1.0292 2.0561 1.3991
N 0.7322 -0.8665 0.0759
H 1.0003 0.1838 2.8258
H -1.7277 1.0647 0.5614
H -0.4864 0.8098 3.0267
H 0.1981 -1.2058 0.8617